Bond strengths (computed, gas phase, 298.15 K, some bonds left out, ±0.4 kcal/mol)

CC(C)C=CC(F)(F)F:

bond	radicals formed	bond dissociation enthalpy (kcal/mol)
C-C	[CH3] (methyl radical) + C[CH]C=CC(F)(F)F	74.4
C-H	C[C](C)C=CC(F)(F)F + [H] (hydrogen atom)	82.9
C-C	C[CH]C (isopropyl radical) + [CH]=CC(F)(F)F	102.0
C-H	[CH2]C(C)C=CC(F)(F)F + [H] (hydrogen atom)	102.3
C-H	CC(C)[C]=CC(F)(F)F + [H] (hydrogen atom)	109.6
C-C	[CH]=CC(C)C + F[C](F)F	110.3
C-H	CC(C)C=[C]C(F)(F)F + [H] (hydrogen atom)	113.5
C-F	CC(C)C=C[C](F)F + [F] (fluorine atom)	117.2

CCN=CCN:

bond	radicals formed	bond dissociation enthalpy (kcal/mol)
C-N	[CH2]C=NCC + [NH2] (amino radical)	75.1
C-N	[CH2]C (ethyl radical) + [N]=CCN	75.4
C-H	CCN=C[CH]N + [H] (hydrogen atom)	76.0
C-C	[CH3] (methyl radical) + [CH2]N=CCN	79.2
C-C	[CH]=NCC + [CH2]N	83.1
C-H	C[CH]N=CCN + [H] (hydrogen atom)	86.5
C-H	CCN=[C]CN + [H] (hydrogen atom)	96.7
N-H	CCN=CC[NH] + [H] (hydrogen atom)	100.1
C-H	[CH2]CN=CCN + [H] (hydrogen atom)	102.2

C=CCCC(=O)Cl:

bond	radicals formed	bond dissociation enthalpy (kcal/mol)
C-C	[CH2]C=C (allyl radical) + [CH2]C(=O)Cl	71.1
C-Cl	C=CCC[C]=O + [Cl] (chlorine atom)	84.5
C-H	C=C[CH]CC(=O)Cl + [H] (hydrogen atom)	85.9
C-C	[CH2]CC=C + O=[C]Cl	87.5
C-H	C=CC[CH]C(=O)Cl + [H] (hydrogen atom)	93.4
C-C	[CH]=C (vinyl radical) + [CH2]CC(=O)Cl	100.6
C-H	C=[C]CCC(=O)Cl + [H] (hydrogen atom)	108.2
C-H	[CH]=CCCC(=O)Cl + [H] (hydrogen atom)	110.7

C=CCOC(=O)NCO:

bond	radicals formed	bond dissociation enthalpy (kcal/mol)
C-O	[CH2]C=C (allyl radical) + [O]C(=O)NCO	75.4
C-H	C=C[CH]OC(=O)NCO + [H] (hydrogen atom)	83.3
C-O	[CH2]NC(=O)OCC=C + [OH] (hydroxyl radical)	93.7
C-H	C=CCOC(=O)N[CH]O + [H] (hydrogen atom)	94.5
C-N	C=CCOC([NH])=O + [CH2]O	98.8
C-C	[CH]=C (vinyl radical) + [CH2]OC(=O)NCO	99.7
C-O	C=CC[O] + O=[C]NCO	101.0
C-N	C=CCO[C]=O + [NH]CO	103.0
O-H	C=CCOC(=O)NC[O] + [H] (hydrogen atom)	107.8
N-H	C=CCOC(=O)[N]CO + [H] (hydrogen atom)	109.3
C-H	C=[C]COC(=O)NCO + [H] (hydrogen atom)	110.1
C-H	[CH]=CCOC(=O)NCO + [H] (hydrogen atom)	111.8

CS(=O)(=O)CNCCl:

bond	radicals formed	bond dissociation enthalpy (kcal/mol)
C-S	C[S](=O)=O + [CH2]NCCl	65.2
C-S	[CH3] (methyl radical) + O=[S](=O)CNCCl	69.8
C-Cl	[CH2]NCS(C)(=O)=O + [Cl] (chlorine atom)	80.0
C-N	CS(=O)(=O)C[NH] + [CH2]Cl	86.2
C-N	[CH2]S(C)(=O)=O + [NH]CCl	88.9
C-H	CS(=O)(=O)[CH]NCCl + [H] (hydrogen atom)	90.9
C-H	CS(=O)(=O)CN[CH]Cl + [H] (hydrogen atom)	96.8
N-H	CS(=O)(=O)C[N]CCl + [H] (hydrogen atom)	99.9
C-H	[CH2]S(=O)(=O)CNCCl + [H] (hydrogen atom)	104.7

CC(Br)CC1CC1:

bond	radicals formed	bond dissociation enthalpy (kcal/mol)
C-Br	C[CH]CC1CC1 + [Br] (bromine atom)	71.8
C-C	C[CH]Br + [CH2]C1CC1	86.7
C-C	[CH3] (methyl radical) + Br[CH]CC1CC1	90.0
C-H	CC(Br)[CH]C1CC1 + [H] (hydrogen atom)	93.8
C-C	[CH2]C(C)Br + [CH]1CC1	96.8
C-H	C[C](Br)CC1CC1 + [H] (hydrogen atom)	97.5
C-H	[CH2]C(Br)CC1CC1 + [H] (hydrogen atom)	99.7
C-H	CC(Br)C[C]1CC1 + [H] (hydrogen atom)	106.5
C-H	CC(Br)CC1[CH]C1 + [H] (hydrogen atom)	108.9

NC(=O)CC#CCC=O:

bond	radicals formed	bond dissociation enthalpy (kcal/mol)
C-C	[CH2]C#CCC(N)=O + [CH]=O (formyl radical)	73.4
C-C	N[C]=O + [CH2]C#CCC=O	79.1
C-H	NC(=O)CC#C[CH]C=O + [H] (hydrogen atom)	83.0
C-H	NC(=O)[CH]C#CCC=O + [H] (hydrogen atom)	86.8
C-H	NC(=O)CC#CC[C]=O + [H] (hydrogen atom)	90.8
C-N	[NH2] (amino radical) + O=[C]CC#CCC=O	103.6
N-H	[NH]C(=O)CC#CCC=O + [H] (hydrogen atom)	117.0
C-C	[C]#CCC(N)=O + [CH2]C=O	119.1
C-C	[CH2]C(N)=O + [C]#CCC=O	124.7

CC(=S)CF:

bond	radicals formed	bond dissociation enthalpy (kcal/mol)
C-H	[CH2]C(=S)CF + [H] (hydrogen atom)	82.8
C-C	C[C]=S + [CH2]F	84.5
C-C	[CH3] (methyl radical) + FC[C]=S	84.9
C-F	[CH2]C(C)=S + [F] (fluorine atom)	93.2